Geometry, calculated (gas phase, Å, at the energy minimum)

FC(F)(F)c1ccc2nc(Br)[nH]c2c1, C8H4BrF3N2:

18
FC(F)(F)c1ccc2nc(Br)[nH]c2c1 C8H4BrF3N2
H 2.03 0.65 -1.81
C -0.21 -1.43 -0.42
H -2.33 -0.98 1.92
C -1.71 -2.52 0.61
F 1.68 3.02 -1.27
C -0.75 -0.54 0.52
F 0.32 3.42 0.36
C 1.25 0.29 -1.16
N -0.84 -2.67 -0.34
N -1.72 -1.27 1.18
H 1.23 -1.69 -2.00
C 0.69 1.17 -0.21
C 0.81 -1.01 -1.27
C 1.24 2.56 -0.09
C -0.32 0.77 0.65
Br -2.88 -3.82 1.22
F 2.27 2.61 0.76
H -0.75 1.46 1.37

Rotational constants (GHz): 1.932, 0.185, 0.174

C=C/C=C/C=C, C6H8:

14
C=C/C=C/C=C C6H8
C -1.78 0.68 -0.14
H -2.08 0.60 0.89
C 0.43 -0.24 0.46
H 2.08 -0.62 -0.90
C 1.78 -0.68 0.14
H 3.63 -1.47 0.78
H 0.12 -0.30 1.49
H 2.36 -1.22 2.10
H -0.12 0.30 -1.50
C 2.63 -1.15 1.06
H -3.63 1.47 -0.78
C -2.63 1.16 -1.05
C -0.43 0.24 -0.46
H -2.35 1.24 -2.10

Rotational constants (GHz): 26.508, 1.347, 1.282

COC(F)(F)[C@@H]1C[C@@H](C[C@@H]2CSCN2)S[C@@]1(C)Sc1ccccc1, C17H23F2NOS3:

47
COC(F)(F)[C@@H]1C[C@@H](C[C@@H]2CSCN2)S[C@@]1(C)Sc1ccccc1 C17H23F2NOS3
C 0.18 -1.80 0.13
C -2.81 1.39 -2.25
H 3.48 -4.03 2.23
C 1.49 -2.57 0.08
H 1.82 3.19 0.71
C -3.21 -0.85 -3.05
H -4.74 0.46 -2.31
H -1.65 2.40 0.21
F -0.44 3.81 1.90
C 1.31 3.31 -0.24
C 1.32 -3.98 -0.51
H 0.76 4.25 -0.24
H -0.28 -1.82 -0.86
S 2.73 -4.95 0.10
H 1.83 1.91 4.11
H -1.59 0.08 -0.25
O 0.63 1.95 2.49
N 2.08 -2.71 1.41
S 1.37 0.59 -0.57
C -0.75 1.88 0.54
C 0.33 -0.36 0.58
H 0.39 -4.43 -0.18
H 2.06 3.35 -1.03
H 0.12 2.19 4.49
H -3.17 2.32 -1.84
C -3.68 0.35 -2.52
C -1.00 0.38 0.62
H -3.89 -1.66 -3.25
H 1.39 -3.14 2.02
C 3.21 -3.59 1.28
C -1.85 -0.99 -3.33
H 2.21 -2.03 -0.53
C -0.97 0.06 -3.07
H -1.57 0.11 1.51
H -0.50 -2.32 0.81
H 0.82 -0.33 1.56
C -1.44 1.25 -2.51
H 0.08 -0.04 -3.29
H 4.05 -3.05 0.86
C 0.38 2.13 -0.50
H -1.48 -1.91 -3.76
H 1.33 -3.96 -1.60
H 1.10 3.50 3.79
C 0.93 2.43 3.81
C -0.49 2.45 1.93
F -1.57 2.18 2.72
S -0.33 2.57 -2.16

Rotational constants (GHz): 0.225, 0.146, 0.106

COC(F)(F)[C@@H]1C[C@@H](C[C@H]2CSCN2)S[C@@]1(C)Sc1ccccc1, C17H23F2NOS3:

47
COC(F)(F)[C@@H]1C[C@@H](C[C@H]2CSCN2)S[C@@]1(C)Sc1ccccc1 C17H23F2NOS3
H -3.62 0.34 4.63
F 0.80 -2.61 2.03
C -2.57 0.98 2.88
H -0.59 3.71 2.68
H 0.13 0.96 -3.95
C 0.17 -0.96 -1.34
H 3.83 -1.66 2.14
C 0.04 -1.07 -3.89
H -1.23 -2.06 -2.50
C 1.40 1.63 1.42
S -1.25 1.81 0.61
C 1.27 0.18 -5.42
H -1.83 -0.73 -4.95
C -1.71 1.92 2.32
H -0.66 -0.55 1.96
C 0.33 0.85 0.66
S -0.02 -0.58 -6.53
H 2.35 1.11 1.37
H 1.50 1.18 -5.76
C -2.47 2.11 5.00
C 0.04 -0.58 1.13
N 0.76 0.18 -4.08
S 0.80 0.74 -1.10
H 1.11 1.74 2.47
H -1.47 -0.32 -2.56
O 2.25 -1.44 0.81
H -2.96 0.18 2.25
H 0.78 -1.87 -3.90
C -1.62 3.06 4.45
H 1.05 -1.60 -1.44
H -1.11 -2.32 -5.27
H -0.64 -2.37 0.08
H -1.25 3.88 5.06
C 3.40 -2.16 1.27
C -1.24 2.97 3.11
C -0.60 -1.30 -0.06
H -2.76 2.18 6.04
C -0.71 -1.10 -2.57
C 1.23 -1.36 1.68
H -1.62 -0.92 -0.17
H 3.13 -3.18 1.52
H 1.51 2.61 0.98
H 4.10 -2.14 0.45
C -2.95 1.07 4.21
H 2.17 -0.44 -5.48
F 1.64 -0.81 2.86
C -0.90 -1.27 -5.10

Rotational constants (GHz): 0.316, 0.104, 0.089

COC(F)(F)[C@@H]1C[C@@H](C[C@H]2CSCN2)S[C@]1(C)Sc1ccccc1, C17H23F2NOS3:

47
COC(F)(F)[C@@H]1C[C@@H](C[C@H]2CSCN2)S[C@]1(C)Sc1ccccc1 C17H23F2NOS3
C -1.68 -4.02 -3.37
H 2.39 5.30 2.14
H -3.94 -2.08 -1.12
H 0.04 2.03 0.51
C -2.33 -3.24 -4.32
S 1.07 -1.44 -1.86
C 1.74 1.23 2.42
H -1.95 -5.06 -3.24
C 0.10 -2.63 0.49
C 1.47 3.04 4.18
C 0.57 1.15 0.15
C -0.30 -2.14 -2.75
C 0.59 -1.31 -0.08
C -0.94 -1.36 -3.71
H -2.43 -1.31 -5.25
C -0.29 -0.11 0.29
C 2.99 4.69 2.80
C 1.85 0.89 0.94
H -3.11 -3.67 -4.93
H 0.98 3.22 2.10
H -0.55 -0.25 1.34
C -1.63 0.05 -0.41
H -4.22 -0.37 -0.67
C -1.94 -1.92 -4.50
H -0.10 -2.51 1.56
O -2.28 -1.12 -0.50
C 1.74 2.72 2.70
H 0.80 1.30 -0.90
H 2.57 0.78 2.96
H -0.65 -0.33 -3.84
S 2.19 4.68 4.48
H -0.12 -4.10 -1.89
H -0.82 -2.95 -0.00
H 0.83 0.79 2.83
H 0.40 3.06 4.39
C -3.55 -1.07 -1.17
H 2.68 1.45 0.50
H 1.95 2.31 4.82
H 0.86 -3.40 0.37
F -2.37 0.96 0.31
C -0.66 -3.48 -2.60
H 3.76 2.83 2.80
F -1.50 0.64 -1.63
N 3.02 3.33 2.32
S 2.19 -0.89 0.71
H -3.41 -0.79 -2.21
H 3.99 5.10 2.88

Rotational constants (GHz): 0.473, 0.091, 0.084

COC(F)(F)[C@@H]1C[C@H](C[C@@H]2CSCN2)S[C@]1(C)Sc1ccccc1, C17H23F2NOS3:

47
COC(F)(F)[C@@H]1C[C@H](C[C@@H]2CSCN2)S[C@]1(C)Sc1ccccc1 C17H23F2NOS3
C -4.05 0.99 2.08
H 4.29 0.93 1.37
S -5.03 1.32 0.54
H 3.20 1.53 2.63
C -3.96 0.23 -0.45
C 0.85 -0.56 -2.38
H 4.08 -3.09 -0.27
H -1.29 0.93 -0.74
C 1.35 0.67 -1.93
F 3.79 -1.42 1.51
C 0.20 -0.56 1.09
O 2.23 -2.25 0.14
H 0.16 -0.87 0.05
H 1.16 2.80 -2.04
H -0.79 2.73 -3.56
H -0.62 -1.55 -3.57
H 3.56 2.53 1.21
H 1.68 -0.17 2.58
C 3.04 -3.39 -0.12
H -3.77 -1.00 1.94
C -0.84 0.58 -3.66
H -4.51 -0.67 -0.71
C 3.39 1.51 1.56
H -2.34 -1.06 0.17
H -3.66 0.75 -1.36
H 1.32 -1.47 -2.04
C -1.66 0.97 0.28
C -2.75 -0.09 0.44
H 2.97 -4.11 0.69
H -0.86 0.89 2.27
C 1.65 -0.37 1.51
H -2.10 1.97 0.41
C 0.76 1.85 -2.38
S 0.78 2.06 1.00
S 2.79 0.74 -0.91
H 2.65 -3.83 -1.04
H -3.44 1.86 2.29
C 2.18 0.91 0.83
F 2.13 -2.50 2.35
C -0.50 0.79 1.25
H -4.72 0.81 2.91
C -0.34 1.81 -3.23
H -1.69 0.55 -4.32
C -0.24 -0.60 -3.23
C 2.46 -1.65 1.33
H -0.29 -1.32 1.69
N -3.21 -0.16 1.83

Rotational constants (GHz): 0.275, 0.140, 0.122